**Calculated conformers (gas phase, atoms numbered as in the SMILES, hydrogens last, from a machine-learned potential, ±0.1 kcal/mol)**

CC#C/C=C\OP(=O)(O)O:

conformer: shape | relative energy (kcal/mol)
1: C4-C5-O6-P7 34°; C5-O6-P7-O8 -100°; O6-P7-O9-H16 133°; O6-P7-O10-H17 -81° | 0.00
2: C4-C5-O6-P7 164°; C5-O6-P7-O8 36°; O6-P7-O9-H16 149°; O6-P7-O10-H17 -87° | 0.39
3: C4-C5-O6-P7 -158°; C5-O6-P7-O8 -44°; O6-P7-O9-H16 -48°; O6-P7-O10-H17 -146° | 1.18
4: C4-C5-O6-P7 -172°; C5-O6-P7-O8 178°; O6-P7-O9-H16 97°; O6-P7-O10-H17 -164° | 1.65
5: C4-C5-O6-P7 179°; C5-O6-P7-O8 180°; O6-P7-O9-H16 95°; O6-P7-O10-H17 -96° | 1.72

CN(C)[C@H]1C(=O)OC[C@H]1C1CCC1:

1: C1-N2-C4-C5 80°; C8-C9-C10-C11 -68° | 0.00
2: C1-N2-C4-C5 59°; C8-C9-C10-C11 -162° | 0.28
3: C1-N2-C4-C5 155°; C8-C9-C10-C11 -59° | 1.49
4: C1-N2-C4-C5 -37°; C8-C9-C10-C11 -70° | 1.69
5: C1-N2-C4-C5 82°; C8-C9-C10-C11 -63° | 1.73

CN(C)[C@H]1C(=O)OC[C@@H]1C1CCC1:

1: C1-N2-C4-C5 -49°; C8-C9-C10-C11 67° | 0.00
2: C1-N2-C4-C5 77°; C8-C9-C10-C11 -58° | 0.51
3: C1-N2-C4-C5 173°; C8-C9-C10-C11 175° | 0.73
4: C1-N2-C4-C5 73°; C8-C9-C10-C11 175° | 0.77
5: C1-N2-C4-C5 77°; C8-C9-C10-C11 -172° | 0.78

CC(=O)CCN(C)/C=C/c1cccs1:

1: C1-C2-C4-C5 -155°; C2-C4-C5-N6 80°; C4-C5-N6-C7 -73°; C5-N6-C8-C9 -152°; C8-C9-C10-C11 -176° | 0.00
2: C1-C2-C4-C5 175°; C2-C4-C5-N6 -179°; C4-C5-N6-C7 -70°; C5-N6-C8-C9 -151°; C8-C9-C10-C11 -177° | 0.36
3: C1-C2-C4-C5 -160°; C2-C4-C5-N6 68°; C4-C5-N6-C7 -112°; C5-N6-C8-C9 174°; C8-C9-C10-C11 -177° | 0.88
4: C1-C2-C4-C5 -165°; C2-C4-C5-N6 71°; C4-C5-N6-C7 -125°; C5-N6-C8-C9 -8°; C8-C9-C10-C11 -2° | 1.05
5: C1-C2-C4-C5 177°; C2-C4-C5-N6 -174°; C4-C5-N6-C7 -75°; C5-N6-C8-C9 10°; C8-C9-C10-C11 179° | 1.09

CC(=O)[C@H]1CCCC[C@@H]1N(C)C:

1: C1-C2-C4-C5 127°; C8-C9-N10-C11 -49°; C2 on C4 equatorial; N10 on C9 equatorial | 0.00
2: C1-C2-C4-C5 -75°; C8-C9-N10-C11 70°; C2 on C4 equatorial; N10 on C9 equatorial | 0.12
3: C1-C2-C4-C5 -67°; C8-C9-N10-C11 68°; C2 on C4 equatorial; N10 on C9 equatorial | 0.75
4: C1-C2-C4-C5 106°; C8-C9-N10-C11 -73°; C2 on C4 equatorial; N10 on C9 equatorial | 2.18
5: C1-C2-C4-C5 -78°; C8-C9-N10-C11 -148°; C2 on C4 equatorial; N10 on C9 equatorial | 5.05

C=C(C)C[C@H](Br)C(=O)OC:

1: C1-C2-C4-C5 -101°; C2-C4-C5-Br6 -172°; C4-C5-C7-O8 36°; C5-C7-O9-C10 -179° | 0.00
2: C1-C2-C4-C5 -114°; C2-C4-C5-Br6 178°; C4-C5-C7-O8 -123°; C5-C7-O9-C10 -178° | 0.16
3: C1-C2-C4-C5 7°; C2-C4-C5-Br6 -176°; C4-C5-C7-O8 -137°; C5-C7-O9-C10 179° | 0.46
4: C1-C2-C4-C5 127°; C2-C4-C5-Br6 -60°; C4-C5-C7-O8 24°; C5-C7-O9-C10 -177° | 0.47
5: C1-C2-C4-C5 -5°; C2-C4-C5-Br6 -71°; C4-C5-C7-O8 25°; C5-C7-O9-C10 -178° | 1.26